## Geometry (computed, gas phase, Å, at the energy minimum)

14
C7H3F3O
C 2.04 0.17 2.16
C -0.82 0.03 -1.70
C 1.47 0.18 1.10
O 0.34 0.36 -2.32
F -1.79 0.53 1.56
F -2.84 -0.61 0.06
F -1.35 -1.56 1.30
H 2.54 0.16 3.10
H -1.69 -0.08 -2.32
C -1.65 -0.43 0.64
C 0.78 0.18 -0.14
C -0.62 -0.09 -0.37
H 2.28 0.70 -1.70
C 1.30 0.45 -1.37

Structure: C#Cc1cocc1C(F)(F)F

24
C7H16Si
H -1.70 1.83 1.07
C 0.26 1.25 0.33
C -0.73 -0.91 -0.62
H 1.39 2.63 -0.91
H -0.24 3.19 -0.51
H 2.26 0.46 0.08
C -0.79 1.34 1.43
H -0.41 1.93 2.27
H 1.04 3.24 0.71
Si -0.71 -3.72 -0.72
H 0.36 -4.49 -0.06
H -1.16 1.06 -1.28
C -0.30 0.50 -0.90
H 1.27 -0.46 1.20
H -1.58 -1.04 0.05
H -1.06 0.36 1.81
C 1.50 0.54 0.86
H -1.88 -3.62 0.18
C -0.14 -2.01 -1.13
H -1.10 -4.46 -1.94
H 1.93 1.10 1.69
H 0.46 0.49 -1.68
C 0.63 2.66 -0.12
H 0.71 -1.86 -1.79

Structure: CC(C)(C)C/C=C/[SiH3]